Distorted molecules, calculated positions (bohr) and forces (hartree/bohr, ±0.00018). Atoms in the order of the SMILES, hydrogens last

NC(=O)COC(=O)OCC=O

Energy above the relaxed shape: 0.0443 hartree

atom x y z Fx Fy Fz
N1 -0.223 2.784 3.207 0.0461 0.0351 0.0287
C2 -2.043 1.389 4.235 -0.0208 -0.0537 -0.0661
O3 -2.641 1.089 6.376 -0.0022 0.0115 0.0423
C4 -3.521 -0.305 2.180 -0.0485 0.0898 0.0545
O5 -2.753 0.208 -0.209 0.0157 -0.0098 -0.0349
C6 -0.850 -1.312 -0.947 -0.0787 0.1238 -0.1022
O7 0.140 -2.836 0.135 0.0722 -0.1095 0.0775
O8 -0.430 -0.550 -3.399 0.0266 -0.0176 0.0044
C9 2.019 -1.353 -4.223 -0.0082 -0.0009 -0.0099
C10 4.090 0.082 -2.925 0.0375 -0.0737 -0.0772
O11 3.636 1.423 -1.281 -0.0081 0.0699 0.0785
H12 1.014 3.596 4.529 -0.0199 -0.0107 -0.0234
H13 0.504 2.565 1.443 -0.0097 -0.0016 0.0082
H14 -5.577 0.492 2.339 0.0357 -0.0246 -0.0017
H15 -3.319 -2.166 2.712 -0.0008 -0.0410 0.0114
H16 2.384 -3.354 -4.040 -0.0036 -0.0089 0.0112
H17 2.143 -1.102 -6.228 -0.0034 0.0104 -0.0125
H18 6.141 -0.427 -3.643 -0.0297 0.0114 0.0111

C#CCCC(=O)OC(=O)CCC

Energy above the relaxed shape: 0.0656 hartree

atom x y z Fx Fy Fz
C1 -4.156 6.305 -7.683 -0.0009 0.0007 -0.0009
C2 -2.708 5.211 -6.310 0.0012 -0.0009 0.0011
C3 -1.005 3.836 -4.626 -0.0004 0.0002 -0.0002
C4 -2.374 1.680 -3.294 -0.0003 0.0002 -0.0001
C5 -0.644 0.256 -1.555 -0.0002 0.0003 -0.0004
O6 1.553 0.702 -1.198 0.0005 0.0003 0.0002
O7 -1.879 -1.669 -0.406 -0.0003 -0.0003 0.0006
C8 -0.407 -3.130 1.295 0.0015 -0.0008 -0.0012
O9 0.230 -5.190 0.682 -0.0006 -0.0001 0.0006
C10 -0.066 -1.888 3.817 0.0049 0.0013 -0.0024
C11 1.845 -3.240 5.482 -0.0371 0.0098 0.0442
C12 4.478 -2.714 5.073 0.0183 -0.0608 -0.1459
H13 -5.414 7.281 -8.902 0.0001 0.0000 0.0001
H14 -0.214 5.126 -3.230 0.0000 0.0000 -0.0001
H15 0.586 3.092 -5.700 0.0000 0.0000 0.0000
H16 -3.157 0.345 -4.653 0.0000 -0.0001 -0.0001
H17 -3.968 2.381 -2.193 0.0001 0.0000 0.0000
H18 -1.944 -1.859 4.682 0.0015 -0.0006 0.0006
H19 0.470 0.075 3.495 -0.0002 0.0003 0.0000
H20 1.341 -5.233 5.605 0.0065 0.0005 -0.0017
H21 1.702 -2.463 7.386 -0.0239 -0.0027 0.0086
H22 5.870 -3.901 5.765 0.0229 -0.0145 0.0324
H23 5.067 -0.973 4.391 0.0074 0.0402 0.0071
H24 4.737 -3.783 2.637 -0.0013 0.0270 0.0573

NC(=O)CCCON=O

Energy above the relaxed shape: 0.3239 hartree

atom x y z Fx Fy Fz
N1 0.507 3.296 -3.841 0.1720 0.2328 -0.2677
C2 0.572 1.226 -3.314 -0.0362 -0.3840 0.1545
O3 1.672 -0.712 -3.954 0.0317 0.0093 -0.0410
C4 -1.302 0.606 -1.188 -0.0677 -0.0466 0.0300
C5 -1.022 -2.439 0.484 -0.0452 0.3163 0.2138
C6 1.248 -1.801 1.967 0.0892 0.0976 -0.1089
O7 1.410 0.586 3.494 -0.0446 -0.1094 0.0254
N8 0.349 -0.764 5.922 0.0363 0.1784 0.0619
O9 0.522 1.098 7.531 -0.0211 -0.1170 -0.0601
H10 1.640 3.859 -5.639 -0.0395 -0.0127 0.0662
H11 -0.489 4.389 -3.144 -0.1172 0.1353 0.0801
H12 -3.327 0.397 -1.931 0.0287 0.0095 0.0014
H13 -1.402 2.004 0.304 0.0013 0.0048 0.0027
H14 -2.553 -2.472 1.810 -0.0174 -0.0133 -0.0085
H15 -0.731 -3.334 -0.809 0.0508 -0.2064 -0.2542
H16 1.654 -3.505 2.566 0.0408 -0.0731 0.0771
H17 3.206 -1.293 0.597 -0.0621 -0.0214 0.0272